# Conformers (computed, gas phase, atoms numbered as in the SMILES, hydrogens last, ±0.1 kcal/mol)

## CS(=O)(=O)C/C=C\c1cccc(CN)c1

conformer,shape,energy above the lowest (kcal/mol)
1,C1-S2-C5-C6 167°; S2-C5-C6-C7 -109°; C6-C7-C8-C9 -137°; C11-C12-C13-N14 115°; C12-C13-N14-H28 -64°,0.00
2,C1-S2-C5-C6 169°; S2-C5-C6-C7 113°; C6-C7-C8-C9 132°; C11-C12-C13-N14 -127°; C12-C13-N14-H28 54°,0.29
3,C1-S2-C5-C6 -68°; S2-C5-C6-C7 112°; C6-C7-C8-C9 -133°; C11-C12-C13-N14 -46°; C12-C13-N14-H28 176°,0.89
4,C1-S2-C5-C6 -66°; S2-C5-C6-C7 109°; C6-C7-C8-C9 -129°; C11-C12-C13-N14 -86°; C12-C13-N14-H28 -58°,1.13
5,C1-S2-C5-C6 -67°; S2-C5-C6-C7 109°; C6-C7-C8-C9 52°; C11-C12-C13-N14 90°; C12-C13-N14-H28 58°,1.18

## CS(=O)(=O)C/C=C/c1cccc(Cl)c1

conformer,shape,energy above the lowest (kcal/mol)
1,C1-S2-C5-C6 -67°; S2-C5-C6-C7 117°; C6-C7-C8-C9 15°,0.00
2,C1-S2-C5-C6 -66°; S2-C5-C6-C7 117°; C6-C7-C8-C9 -166°,0.09
3,C1-S2-C5-C6 -54°; S2-C5-C6-C7 -79°; C6-C7-C8-C9 -164°,1.23
4,C1-S2-C5-C6 56°; S2-C5-C6-C7 82°; C6-C7-C8-C9 179°,1.26
5,C1-S2-C5-C6 -54°; S2-C5-C6-C7 -84°; C6-C7-C8-C9 15°,1.48

## CS(=O)(=O)C/C=C\c1cccc(Cl)c1

conformer,shape,energy above the lowest (kcal/mol)
1,C1-S2-C5-C6 -175°; S2-C5-C6-C7 -113°; C6-C7-C8-C9 48°,0.00
2,C1-S2-C5-C6 -179°; S2-C5-C6-C7 -112°; C6-C7-C8-C9 -135°,0.03
3,C1-S2-C5-C6 66°; S2-C5-C6-C7 -109°; C6-C7-C8-C9 -52°,0.14
4,C1-S2-C5-C6 -59°; S2-C5-C6-C7 -108°; C6-C7-C8-C9 45°,0.14
5,C1-S2-C5-C6 -66°; S2-C5-C6-C7 110°; C6-C7-C8-C9 -129°,0.22

## CS(=O)(=O)C/C=C/c1cccc(F)c1

conformer,shape,energy above the lowest (kcal/mol)
1,C1-S2-C5-C6 66°; S2-C5-C6-C7 -117°; C6-C7-C8-C9 -178°,0.00
2,C1-S2-C5-C6 -66°; S2-C5-C6-C7 117°; C6-C7-C8-C9 16°,0.00
3,C1-S2-C5-C6 55°; S2-C5-C6-C7 80°; C6-C7-C8-C9 165°,1.18
4,C1-S2-C5-C6 -54°; S2-C5-C6-C7 -80°; C6-C7-C8-C9 17°,1.45
5,C1-S2-C5-C6 174°; S2-C5-C6-C7 106°; C6-C7-C8-C9 175°,1.49

## CS(=O)(=O)C/C=C/c1cccc(O)c1

conformer,shape,energy above the lowest (kcal/mol)
1,C1-S2-C5-C6 -66°; S2-C5-C6-C7 115°; C6-C7-C8-C9 -163°; C11-C12-O13-H25 -180°,0.00
2,C1-S2-C5-C6 -65°; S2-C5-C6-C7 116°; C6-C7-C8-C9 12°; C11-C12-O13-H25 1°,0.11
3,C1-S2-C5-C6 66°; S2-C5-C6-C7 -117°; C6-C7-C8-C9 165°; C11-C12-O13-H25 -1°,0.24
4,C1-S2-C5-C6 64°; S2-C5-C6-C7 -117°; C6-C7-C8-C9 -10°; C11-C12-O13-H25 -179°,0.36

## CS(=O)(=O)C/C=C\c1cccc(O)c1

conformer,shape,energy above the lowest (kcal/mol)
1,C1-S2-C5-C6 57°; S2-C5-C6-C7 108°; C6-C7-C8-C9 136°; C11-C12-O13-H25 180°,0.00
2,C1-S2-C5-C6 -172°; S2-C5-C6-C7 -113°; C6-C7-C8-C9 -133°; C11-C12-O13-H25 -177°,0.04
3,C1-S2-C5-C6 -66°; S2-C5-C6-C7 109°; C6-C7-C8-C9 -130°; C11-C12-O13-H25 0°,0.89
4,C1-S2-C5-C6 66°; S2-C5-C6-C7 -110°; C6-C7-C8-C9 -51°; C11-C12-O13-H25 -179°,0.99
5,C1-S2-C5-C6 -178°; S2-C5-C6-C7 -113°; C6-C7-C8-C9 47°; C11-C12-O13-H25 1°,1.21